## Geometry, calculated (isolated molecules, Å, at the energy minimum)

### O=C1[C@@H](Br)CC[C@@H]1Br, C5H6Br2O

14
O=C1[C@@H](Br)CC[C@@H]1Br
C 0.0602 1.2155 -0.0196
H -0.0442 2.0980 -0.6436
C -1.1771 0.3082 -0.0371
Br -0.6087 -1.0015 2.4504
H -2.0081 0.7019 0.5404
C 0.7967 -1.0862 0.0409
C 1.1858 0.3015 -0.4711
H 2.1896 0.5835 -0.1763
H 0.2680 1.5345 1.0036
H -1.2226 -1.9031 0.2235
Br 1.2236 0.1588 -2.4200
O 1.5065 -2.0524 0.0793
H -1.5078 0.1584 -1.0668
C -0.6618 -1.0171 0.4965

Rotational constants (GHz): 2.780, 0.425, 0.392

### O=C1[C@H](Br)CC[C@@H]1Br, C5H6Br2O

14
O=C1[C@H](Br)CC[C@@H]1Br
H 1.8222 -0.0643 -1.2675
C 0.7788 0.0609 -0.9925
C -0.7703 0.8767 0.6583
H 0.5674 2.2092 -0.4418
H -0.0128 -1.9928 -0.9273
H -1.9157 -0.6272 -0.3156
C 0.5537 1.2095 -0.0243
H 0.8782 -1.4912 0.5125
C 0.1923 -1.1568 -0.2645
C -1.0718 -0.5974 0.3732
H 0.2071 0.2667 -1.9015
O -1.4724 1.6462 1.2523
Br -1.6583 -1.5357 1.9509
Br 1.9016 1.1961 1.3879

Rotational constants (GHz): 1.705, 0.507, 0.488

### CC[C@@H](Cl)CCc1ccc([N+](=O)[O-])cc1, C11H14ClNO2

29
CC[C@@H](Cl)CCc1ccc([N+](=O)[O-])cc1
C -1.1861 -0.7908 0.5633
H 3.0370 1.5407 -1.2505
H -1.9101 -1.5588 -2.6791
O -3.5437 -0.1581 -3.7127
H -0.4605 -2.2892 -0.7876
C -1.1376 -1.4552 -0.6630
H -0.8450 -1.2072 2.6272
C -2.8679 0.7056 -0.3384
H 4.4424 1.9599 -0.2740
H 1.5215 -0.5547 2.6959
O -4.3838 1.4037 -2.4695
H 1.1683 0.1847 -0.2394
H -3.5498 1.5351 -0.2391
C 2.8943 0.9170 0.8137
H 0.0946 -2.2012 1.5240
H 0.5238 0.7655 2.0949
C -0.2798 -1.1928 1.6943
H 2.4291 1.8424 1.1644
Cl 2.4726 -1.6981 0.1913
C -1.9377 -1.0552 -1.7258
C 0.9021 -0.2330 1.8568
C 3.6913 1.1924 -0.4511
H -2.1127 0.8088 1.6579
C -2.7884 0.0226 -1.5429
C 1.7750 -0.0896 0.6238
N -3.6364 0.4552 -2.6595
H 3.5499 0.5666 1.6131
H 4.1978 0.2940 -0.7975
C -2.0601 0.2896 0.7095

Rotational constants (GHz): 0.975, 0.240, 0.232